## Bond strengths (computed, gas phase, 298.15 K, some bonds left out, ±0.6 kcal/mol)

### CC(=O)CCC(=O)CF

| bond | radicals formed | bond dissociation enthalpy (kcal/mol) |
| --- | --- | --- |
| C-F | [CH2]C(=O)CCC(C)=O + [F] | 104.6 |
| C-H | [CH2]C(=O)CCC(=O)CF + [H] | 96.7 |
| C-H | CC(=O)[CH]CC(=O)CF + [H] | 94.2 |
| C-H | CC(=O)C[CH]C(=O)CF + [H] | 93.3 |
| C-H | CC(=O)CCC(=O)[CH]F + [H] | 91.2 |
| C-C | [CH2]CC(C)=O + O=[C]CF | 87.5 |
| C-C | [CH3] + O=[C]CCC(=O)CF | 86.1 |
| C-C | C[C]=O + [CH2]CC(=O)CF | 85.4 |
| C-C | CC(=O)CC[C]=O + [CH2]F | 84.7 |
| C-C | [CH2]C(C)=O + [CH2]C(=O)CF | 79.8 |

### C=C(OCNN)c1nc(C(=O)NCCO)nn1C=Nc1nnno1

| bond | radicals formed | bond dissociation enthalpy (kcal/mol) |
| --- | --- | --- |
| C-C | C=[C]OCNN + O=C(NCCO)c1n[c]n(C=Nc2nnno2)n1 | 121.3 |
| C-H | [CH]=C(OCNN)c1nc(C(=O)NCCO)nn1C=Nc1nnno1 + [H] | 115.2 |
| N-H | C=C(OCNN)c1nc(C(=O)[N]CCO)nn1C=Nc1nnno1 + [H] | 111.0 |
| C-H | C=C(OCNN)c1nc(C(=O)NCCO)nn1[C]=Nc1nnno1 + [H] | 105.8 |
| O-H | C=C(OCNN)c1nc(C(=O)NCC[O])nn1C=Nc1nnno1 + [H] | 105.0 |
| C-C | C=C(OCNN)c1n[c]nn1C=Nc1nnno1 + O=[C]NCCO | 103.6 |
| C-N | C=C(OCNN)c1nc(C([NH])=O)nn1C=Nc1nnno1 + [CH2]CO | 101.8 |
| C-N | C=C(OCNN)c1nc([C]=O)nn1C=Nc1nnno1 + [NH]CCO | 98.6 |
| C-H | C=C(OCNN)c1nc(C(=O)NC[CH]O)nn1C=Nc1nnno1 + [H] | 97.4 |
| C-O | [CH2]CNC(=O)c1nc(C(=C)OCNN)n(C=Nc2nnno2)n1 + [OH] | 95.5 |
| C-O | C=[C]c1nc(C(=O)NCCO)nn1C=Nc1nnno1 + NNC[O] | 94.5 |
| C-H | C=C(O[CH]NN)c1nc(C(=O)NCCO)nn1C=Nc1nnno1 + [H] | 94.4 |
| C-H | C=C(OCNN)c1nc(C(=O)N[CH]CO)nn1C=Nc1nnno1 + [H] | 92.8 |
| C-N | C=C(OCNN)C1=NC(C(=O)NCCO)=N[N]1 + [CH]=Nc1nnno1 | 92.6 |
| N-H | C=C(OCN[NH])c1nc(C(=O)NCCO)nn1C=Nc1nnno1 + [H] | 83.8 |
| N-H | C=C(OC[N]N)c1nc(C(=O)NCCO)nn1C=Nc1nnno1 + [H] | 81.6 |
| C-C | [CH2]NC(=O)c1nc(C(=C)OCNN)n(C=Nc2nnno2)n1 + [CH2]O | 79.8 |
| C-N | [CH2]OC(=C)c1nc(C(=O)NCCO)nn1C=Nc1nnno1 + [NH]N | 71.4 |
| N-N | C=C(OC[NH])c1nc(C(=O)NCCO)nn1C=Nc1nnno1 + [NH2] | 67.8 |
| C-O | C=C([O])c1nc(C(=O)NCCO)nn1C=Nc1nnno1 + [CH2]NN | 62.8 |